# Reaction thermochemistry, computed (isolated molecules, 298.15 K, ±0.6 kcal/mol)

reaction	reaction enthalpy (kcal/mol)
OCC(Cl)c1onnc1F + Cl ⇌ OCCc1onnc1F + ClCl	26.4
O=CCc1onnc1F + [H][H] ⇌ OCCc1onnc1F	-20.3
CCO + Cc1onnc1F ⇌ OCCc1onnc1F + C	-2.0
C=Cc1onnc1F + O ⇌ OCCc1onnc1F	-7.1
OC(Cl)Cc1onnc1F + Cl ⇌ OCCc1onnc1F + ClCl	32.9
CCc1onnc1F + CO ⇌ OCCc1onnc1F + C	-5.3
O=[N+]([O-])c1ccn(CCO)n1 + O ⇌ OCCn1cccn1 + O[N+](=O)[O-]	26.4
C=Cn1cccn1 + O ⇌ OCCn1cccn1	-9.5
O=[N+]([O-])c1cnn(CCO)c1 + O ⇌ OCCn1cccn1 + O[N+](=O)[O-]	27.4
O=CCn1cccn1 + [H][H] ⇌ OCCn1cccn1	-22.0
OCCn1nccc1Cl + Cl ⇌ OCCn1cccn1 + ClCl	26.2
CCO + Cn1cccn1 ⇌ OCCn1cccn1 + C	-7.0
OCCn1ccc(Cl)n1 + Cl ⇌ OCCn1cccn1 + ClCl	27.4
OCC(Cl)n1cccn1 + Cl ⇌ OCCn1cccn1 + ClCl	28.8
OCCn1ccnc1Cl + Cl ⇌ OCCn1ccnc1 + ClCl	28.1
O=CCn1ccnc1 + [H][H] ⇌ OCCn1ccnc1	-20.8
C=Cn1ccnc1 + O ⇌ OCCn1ccnc1	-7.7
OCCn1cncc1Cl + Cl ⇌ OCCn1ccnc1 + ClCl	26.7
OC(Cl)Cn1ccnc1 + Cl ⇌ OCCn1ccnc1 + ClCl	32.6
CCn1ccnc1 + CO ⇌ OCCn1ccnc1 + C	-6.3
O=[N+]([O-])c1cn(CCO)cn1 + O ⇌ OCCn1ccnc1 + O[N+](=O)[O-]	28.3
OCC(Cl)n1ccnc1O + Cl ⇌ OCCn1ccnc1O + ClCl	28.6
O=[N+]([O-])c1cnc(O)n1CCO + O ⇌ OCCn1ccnc1O + O[N+](=O)[O-]	27.9
C=Cn1ccnc1O + O ⇌ OCCn1ccnc1O	-7.8
Oc1nccn1CC(O)Cl + Cl ⇌ OCCn1ccnc1O + ClCl	32.0
OCCn1cc(Cl)nc1O + Cl ⇌ OCCn1ccnc1O + ClCl	27.5
CCn1ccnc1O + CO ⇌ OCCn1ccnc1O + C	-6.3
O=[N+]([O-])c1cn(CCO)c(O)n1 + O ⇌ OCCn1ccnc1O + O[N+](=O)[O-]	28.5